Torsional profiles of O[C@@H](Cl)c1ccc(Cl)cc1 (computed, isolated molecules, the rest relaxed at each angle, atoms numbered as in the SMILES, hydrogens last, ±0.004 eV)

| O1-C2-C4-C5 angle (degrees) | torsional energy (eV) |
| --- | --- |
| 0 | 0.010 |
| 30 | 0.039 |
| 60 | 0.073 |
| 90 | 0.059 |
| 120 | 0.019 |
| 150 | 0.000 |
| 180 | 0.011 |
| 210 | 0.043 |
| 240 | 0.073 |
| 270 | 0.063 |
| 300 | 0.020 |
| 330 | 0.000 |